Electron affinities of radicals (computed, isolated molecules, 298.15 K, ±2 kJ/mol)

radical,anion,electron affinity (kJ/mol)
c1nc(CCC2CCCC3CC[N]CC3C2)ns1,c1nc(CCC2CCCC3CC[N-]CC3C2)ns1,88.7
c1nc(CCC2CCC[N]CC2)c[nH]1,c1nc(CCC2CCC[N-]CC2)c[nH]1,86.4
C1=NC(CCC2CCCNCC2)=C[N]1,c1nc(CCC2CCCNCC2)c[n-]1,250.8
c1nc(CSC2=NN=N[N]2)ns1,c1nc(CSc2nnn[n-]2)ns1,367.6
C1=NC2=C([N]1)C1CCCCC1CC2,c1nc2c([n-]1)C1CCCCC1CC2,230.1
C1=NC2=C(CCN2)[N]1,c1nc2c([n-]1)CCN2,168.9
c1nc2c([nH]1)CC[N]2,c1nc2c([nH]1)CC[N-]2,89.9